Calculated reaction enthalpies from bond strengths (isolated molecules, 298.15 K, bond dissociation enthalpies in kcal/mol, machine-learned potential, ±0.5 kcal/mol)

BrC1OC1C1CCC1 + methane (C) → CC1OC1C1CCC1 + hydrogen bromide (Br)
Broken: C-Br in BrC1OC1C1CCC1 74.8, C-H in methane (C) 104.7
Formed: C-C in CC1OC1C1CCC1 96.7, Br-H in hydrogen bromide (Br) 87.2
ΔH = 179.5 - 183.9 = -4.4 kcal/mol

CC=C(C)CC + hydrogen peroxide (OO) → ethanol (CCO) + CC=C(C)O
Broken: C-C in CC=C(C)CC 96.6, O-O in hydrogen peroxide (OO) 50.1
Formed: C-O in ethanol (CCO) 93.9, C-O in CC=C(C)O 108.9
ΔH = 146.7 - 202.8 = -56.1 kcal/mol

C=CC(=C)C=CCF + water (O) → C=CC(=C)O + C=CCF
Broken: C-C in C=CC(=C)C=CCF 104.2, O-H in water (O) 118.6
Formed: C-O in C=CC(=C)O 101.6, C-H in C=CCF 111.7
ΔH = 222.8 - 213.3 = 9.5 kcal/mol

CSc1cc(C=O)no1 + chlorine (ClCl) → hydrogen chloride (Cl) + O=Cc1cc(SCCl)on1
Broken: H-C in CSc1cc(C=O)no1 96.1, Cl-Cl in chlorine (ClCl) 57.8
Formed: H-Cl in hydrogen chloride (Cl) 103.0, C-Cl in O=Cc1cc(SCCl)on1 76.0
ΔH = 153.9 - 179.0 = -25.1 kcal/mol